**Enthalpies of isomers, calculated (gas phase, 298.15 K, ±0.3 kcal/mol)**

C6H10N2O

isomer                    ΔH relative to the lowest isomer listed (kcal/mol)
CC(C)c1cc(N)on1           31.4
COc1ccc(CN)[nH]1          25.2
C=C(C)C[C@@](N)(O)C#N     23.8
N/C=N\C(=O)CC1CC1         22.3
N#C[C@@H]1CCC[C@@H](N)O1  13.9
CC(C)c1c[nH]c(O)n1        0.0

C10H10BN3O4

isomer                           ΔH relative to the lowest isomer listed (kcal/mol)
COc1cccc(/N=C\c2noc(B(O)O)n2)c1  3.1
COc1cccc(/N=C/c2noc(B(O)O)n2)c1  0.0